Deprotonation enthalpies of COc1ccnc(N)c1, computed (isolated molecules, 298.15 K, ±0.02 eV)

ion formed,atom,deprotonation enthalpy (eV)
COc1ccnc([NH-])c1,N,15.694